**Bond dissociation enthalpy by substituent, computed (gas phase, 298.15 K, ±2 kJ/mol)**

substituent: molecule | product | bond dissociation enthalpy (kJ/mol)
- trimethylsilyl: C[Si](C)(C)CC(O)c1ccc(N)cc1 | C[Si](C)(C)CC([O])c1ccc(N)cc1 + [H] | 441
- allyl: C=CCCC(O)c1ccc(N)cc1 | C=CCCC([O])c1ccc(N)cc1 + [H] | 444
- methyl: CCC(O)c1ccc(N)cc1 | CCC([O])c1ccc(N)cc1 + [H] | 445
- 2-thienyl: Nc1ccc(C(O)Cc2cccs2)cc1 | Nc1ccc(C([O])Cc2cccs2)cc1 + [H] | 445
- H: CC(O)c1ccc(N)cc1 | CC([O])c1ccc(N)cc1 + [H] | 447
- trifluoromethoxy: Nc1ccc(C(O)COC(F)(F)F)cc1 | Nc1ccc(C([O])COC(F)(F)F)cc1 + [H] | 453
- formyl: Nc1ccc(C(O)CC=O)cc1 | Nc1ccc(C([O])CC=O)cc1 + [H] | 453

- bromo: NC(Cl)C(=O)OCBr | NC(Cl)[C]=O + [O]CBr | 406
- hydroxy: NC(Cl)C(=O)OCO | NC(Cl)[C]=O + [O]CO | 419
- mercapto: NC(Cl)C(=O)OCS | NC(Cl)[C]=O + [O]CS | 420
- carbamoyl: NC(=O)COC(=O)C(N)Cl | NC(=O)C[O] + NC(Cl)[C]=O | 421
- amino: NCOC(=O)C(N)Cl | NC[O] + NC(Cl)[C]=O | 423
- carboxy: NC(Cl)C(=O)OCC(=O)O | NC(Cl)[C]=O + [O]CC(=O)O | 426
- methyl: CCOC(=O)C(N)Cl | CC[O] + NC(Cl)[C]=O | 426
- acetamido: CC(=O)NCOC(=O)C(N)Cl | CC(=O)NC[O] + NC(Cl)[C]=O | 429

- allyl: C=CCCCCc1ccccc1 | C=CCCC[CH]c1ccccc1 + [H] | 366
- hydroxy: OCCCc1ccccc1 | OCC[CH]c1ccccc1 + [H] | 368
- methylsulfonyl: CS(=O)(=O)CCCc1ccccc1 | CS(=O)(=O)CC[CH]c1ccccc1 + [H] | 369
- methylsulfonyloxy: CS(=O)(=O)OCCCc1ccccc1 | CS(=O)(=O)OCC[CH]c1ccccc1 + [H] | 370
- vinyl: C=CCCCc1ccccc1 | C=CCC[CH]c1ccccc1 + [H] | 370
- trifluoromethyl: FC(F)(F)CCCc1ccccc1 | FC(F)(F)CC[CH]c1ccccc1 + [H] | 370
- ethynyl: C#CCCCc1ccccc1 | C#CCC[CH]c1ccccc1 + [H] | 372
- chloro: ClCCCc1ccccc1 | ClCC[CH]c1ccccc1 + [H] | 375